# Conformers, computed (isolated molecules, atoms numbered as in the SMILES, hydrogens last, ±0.004 eV)

## OCC[C@@H]1NC[C@H]2CCC[C@H]2N1

conformer: shape | relative energy (eV)
- 1: H13-O1-C2-C3 -48°; O1-C2-C3-C4 68°; C2-C3-C4-N5 -62°; C3 on C4 equatorial; C8 on C7 equatorial; C10 on C11 axial; hydrogen bond O1-H···N5 1.99 Å | 0.000
- 2: H13-O1-C2-C3 47°; O1-C2-C3-C4 -68°; C2-C3-C4-N5 -174°; C3 on C4 equatorial; C8 on C7 equatorial; C10 on C11 axial; hydrogen bond O1-H···N12 2.00 Å | 0.002
- 3: H13-O1-C2-C3 43°; O1-C2-C3-C4 -63°; C2-C3-C4-N5 64°; C3 on C4 equatorial; C8 on C7 equatorial; C10 on C11 axial; hydrogen bond O1-H···N5 1.98 Å | 0.043
- 4: H13-O1-C2-C3 -68°; O1-C2-C3-C4 43°; C2-C3-C4-N5 34°; C3 on C4 equatorial; C8 on C7 equatorial; C10 on C11 axial; hydrogen bond O1-H···N5 2.13 Å | 0.100
- 5: H13-O1-C2-C3 -170°; O1-C2-C3-C4 68°; C2-C3-C4-N5 -171°; C3 on C4 equatorial; C8 on C7 equatorial; C10 on C11 axial | 0.141

## OCC[C@@H]1NCCC[C@@H]1F

- 1: H11-O1-C2-C3 -50°; O1-C2-C3-C4 69°; C2-C3-C4-N5 -61°; C3 on C4 axial; F10 on C9 equatorial; hydrogen bond O1-H···N5 1.99 Å | 0.000
- 2: H11-O1-C2-C3 174°; O1-C2-C3-C4 53°; C2-C3-C4-N5 178°; C3 on C4 equatorial; F10 on C9 axial | 0.044
- 3: H11-O1-C2-C3 64°; O1-C2-C3-C4 53°; C2-C3-C4-N5 -179°; C3 on C4 equatorial; F10 on C9 axial | 0.049
- 4: H11-O1-C2-C3 -66°; O1-C2-C3-C4 -175°; C2-C3-C4-N5 -62°; C3 on C4 equatorial; F10 on C9 axial | 0.077
- 5: H11-O1-C2-C3 177°; O1-C2-C3-C4 56°; C2-C3-C4-N5 175°; C3 on C4 equatorial; F10 on C9 axial | 0.093

## OCC[C@@H]1NCCC[C@H]1F

- 1: H11-O1-C2-C3 177°; O1-C2-C3-C4 62°; C2-C3-C4-N5 -80°; C3 on C4 equatorial; F10 on C9 equatorial; hydrogen bond N5-H···O1 2.15 Å | 0.000
- 2: H11-O1-C2-C3 71°; O1-C2-C3-C4 -83°; C2-C3-C4-N5 -176°; C3 on C4 equatorial; F10 on C9 equatorial | 0.048
- 3: H11-O1-C2-C3 -171°; O1-C2-C3-C4 67°; C2-C3-C4-N5 -156°; C3 on C4 equatorial; F10 on C9 equatorial | 0.084
- 4: H11-O1-C2-C3 -58°; O1-C2-C3-C4 -176°; C2-C3-C4-N5 -67°; C3 on C4 equatorial; F10 on C9 equatorial | 0.097
- 5: H11-O1-C2-C3 -176°; O1-C2-C3-C4 -174°; C2-C3-C4-N5 -57°; C3 on C4 axial; F10 on C9 axial | 0.120

## OCC[C@@H]1NCCC[C@@H]1O

- 1: H11-O1-C2-C3 -70°; O1-C2-C3-C4 79°; C2-C3-C4-N5 62°; C8-C9-O10-H25 -81°; C3 on C4 equatorial; O10 on C9 axial; hydrogen bond O1-H···O10 1.87 Å; hydrogen bond O10-H···N5 2.18 Å | 0.000
- 2: H11-O1-C2-C3 -46°; O1-C2-C3-C4 68°; C2-C3-C4-N5 -63°; C8-C9-O10-H25 172°; C3 on C4 equatorial; O10 on C9 axial; hydrogen bond O1-H···N5 1.97 Å | 0.004
- 3: H11-O1-C2-C3 67°; O1-C2-C3-C4 67°; C2-C3-C4-N5 -69°; C8-C9-O10-H25 -82°; C3 on C4 equatorial; O10 on C9 axial; hydrogen bond N5-H···O1 2.14 Å; hydrogen bond O10-H···N5 2.25 Å | 0.028
- 4: H11-O1-C2-C3 177°; O1-C2-C3-C4 56°; C2-C3-C4-N5 174°; C8-C9-O10-H25 -81°; C3 on C4 equatorial; O10 on C9 axial; hydrogen bond O10-H···N5 2.28 Å | 0.061
- 5: H11-O1-C2-C3 -62°; O1-C2-C3-C4 -52°; C2-C3-C4-N5 -56°; C8-C9-O10-H25 -82°; C3 on C4 equatorial; O10 on C9 axial; hydrogen bond O10-H···N5 2.26 Å | 0.076

## OCC[C@@H]1NCCC[C@@H]2CCCC[C@@H]21

- 1: H15-O1-C2-C3 -179°; O1-C2-C3-C4 72°; C2-C3-C4-N5 -73°; C8 on C9 axial; C4 on C14 equatorial; hydrogen bond N5-H···O1 2.15 Å | 0.000
- 2: H15-O1-C2-C3 179°; O1-C2-C3-C4 56°; C2-C3-C4-N5 175°; C8 on C9 axial; C4 on C14 equatorial | 0.024
- 3: H15-O1-C2-C3 61°; O1-C2-C3-C4 173°; C2-C3-C4-N5 -76°; C8 on C9 axial; C4 on C14 equatorial | 0.034
- 4: H15-O1-C2-C3 180°; O1-C2-C3-C4 174°; C2-C3-C4-N5 -76°; C8 on C9 axial; C4 on C14 equatorial | 0.036
- 5: H15-O1-C2-C3 61°; O1-C2-C3-C4 54°; C2-C3-C4-N5 175°; C8 on C9 axial; C4 on C14 equatorial | 0.037

## OCC[C@@H]1NCCCCC[C@H]1OCc1ccncc1

- 1: H20-O1-C2-C3 38°; O1-C2-C3-C4 -61°; C2-C3-C4-N5 66°; C10-C11-O12-C13 -65°; C11-O12-C13-C14 -65°; hydrogen bond O1-H···N5 1.98 Å | 0.000
- 2: H20-O1-C2-C3 37°; O1-C2-C3-C4 -73°; C2-C3-C4-N5 51°; C10-C11-O12-C13 -84°; C11-O12-C13-C14 -72°; hydrogen bond O1-H···N5 2.00 Å | 0.001
- 3: H20-O1-C2-C3 44°; O1-C2-C3-C4 -76°; C2-C3-C4-N5 44°; C10-C11-O12-C13 -70°; C11-O12-C13-C14 -171°; hydrogen bond O1-H···N5 2.00 Å | 0.007
- 4: H20-O1-C2-C3 69°; O1-C2-C3-C4 75°; C2-C3-C4-N5 -61°; C10-C11-O12-C13 -87°; C11-O12-C13-C14 -77°; hydrogen bond N5-H···O1 2.06 Å | 0.054
- 5: H20-O1-C2-C3 -69°; O1-C2-C3-C4 55°; C2-C3-C4-N5 -175°; C10-C11-O12-C13 -86°; C11-O12-C13-C14 89°; hydrogen bond O1-H···O12 2.02 Å | 0.054